Conformers, calculated (gas phase, atoms numbered as in the SMILES, hydrogens last, machine-learned potential, ±0.4 kJ/mol)

C[C@H](CCl)OC(=O)Cc1ccc(C#N)cc1:

{"conformer": "1", "shape": "C1-C2-C3-Cl4 -57°; C1-C2-O5-C6 -158°; C2-O5-C6-O7 5°; O5-C6-C8-C9 87°; C6-C8-C9-C10 -78°", "delta_e_kj_per_mol": 0.0}
{"conformer": "2", "shape": "C1-C2-C3-Cl4 -59°; C1-C2-O5-C6 -158°; C2-O5-C6-O7 -2°; O5-C6-C8-C9 -83°; C6-C8-C9-C10 -77°", "delta_e_kj_per_mol": 2.0}
{"conformer": "3", "shape": "C1-C2-C3-Cl4 176°; C1-C2-O5-C6 -83°; C2-O5-C6-O7 0°; O5-C6-C8-C9 -77°; C6-C8-C9-C10 -77°", "delta_e_kj_per_mol": 2.0}
{"conformer": "4", "shape": "C1-C2-C3-Cl4 176°; C1-C2-O5-C6 -82°; C2-O5-C6-O7 -1°; O5-C6-C8-C9 -69°; C6-C8-C9-C10 -78°", "delta_e_kj_per_mol": 2.3}
{"conformer": "5", "shape": "C1-C2-C3-Cl4 66°; C1-C2-O5-C6 -154°; C2-O5-C6-O7 -3°; O5-C6-C8-C9 -83°; C6-C8-C9-C10 99°", "delta_e_kj_per_mol": 3.0}

CC(=O)NC[C@H](N)CCO:

{"conformer": "1", "shape": "C1-C2-N4-C5 -180°; C2-N4-C5-C6 -96°; N4-C5-C6-N7 -179°; C5-C6-N7-H18 -57°; C5-C6-C8-C9 81°; hydrogen bond O10-H···O3 1.89 Å", "delta_e_kj_per_mol": 0.0}
{"conformer": "2", "shape": "C1-C2-N4-C5 177°; C2-N4-C5-C6 98°; N4-C5-C6-N7 61°; C5-C6-N7-H18 -69°; C5-C6-C8-C9 -77°; hydrogen bond O10-H···O3 1.89 Å", "delta_e_kj_per_mol": 3.8}
{"conformer": "3", "shape": "C1-C2-N4-C5 -179°; C2-N4-C5-C6 -76°; N4-C5-C6-N7 -84°; C5-C6-N7-H18 67°; C5-C6-C8-C9 -63°; hydrogen bond O10-H···O3 2.00 Å", "delta_e_kj_per_mol": 5.0}
{"conformer": "4", "shape": "C1-C2-N4-C5 -178°; C2-N4-C5-C6 80°; N4-C5-C6-N7 -179°; C5-C6-N7-H18 173°; C5-C6-C8-C9 55°; hydrogen bond O10-H···N7 1.97 Å", "delta_e_kj_per_mol": 6.8}
{"conformer": "5", "shape": "C1-C2-N4-C5 179°; C2-N4-C5-C6 -75°; N4-C5-C6-N7 -80°; C5-C6-N7-H18 56°; C5-C6-C8-C9 -85°; hydrogen bond O10-H···O3 1.97 Å", "delta_e_kj_per_mol": 8.2}

COC(=O)/C=C\[C@H](C=O)CCO:

{"conformer": "1", "shape": "C1-O2-C3-O4 0°; O2-C3-C5-C6 174°; C5-C6-C7-C8 -153°; C6-C7-C8-O9 15°; C6-C7-C10-C11 55°", "delta_e_kj_per_mol": 0.0}
{"conformer": "2", "shape": "C1-O2-C3-O4 0°; O2-C3-C5-C6 -169°; C5-C6-C7-C8 -82°; C6-C7-C8-O9 -127°; C6-C7-C10-C11 -174°; hydrogen bond O12-H···O9 1.92 Å", "delta_e_kj_per_mol": 0.8}
{"conformer": "3", "shape": "C1-O2-C3-O4 0°; O2-C3-C5-C6 170°; C5-C6-C7-C8 -151°; C6-C7-C8-O9 -53°; C6-C7-C10-C11 -173°", "delta_e_kj_per_mol": 1.7}
{"conformer": "4", "shape": "C1-O2-C3-O4 -1°; O2-C3-C5-C6 -164°; C5-C6-C7-C8 -87°; C6-C7-C8-O9 -122°; C6-C7-C10-C11 -65°", "delta_e_kj_per_mol": 2.4}
{"conformer": "5", "shape": "C1-O2-C3-O4 0°; O2-C3-C5-C6 -168°; C5-C6-C7-C8 -86°; C6-C7-C8-O9 -115°; C6-C7-C10-C11 -167°", "delta_e_kj_per_mol": 3.8}

COC(=O)[C@H]1C[C@H](NC(C)=O)CCC1=O:

{"conformer": "1", "shape": "C1-O2-C3-O4 0°; O2-C3-C5-C6 -160°; C6-C7-N8-C9 161°; C7-N8-C9-C10 -179°", "delta_e_kj_per_mol": 0.0}
{"conformer": "2", "shape": "C1-O2-C3-O4 -6°; O2-C3-C5-C6 154°; C6-C7-N8-C9 162°; C7-N8-C9-C10 -176°", "delta_e_kj_per_mol": 1.1}
{"conformer": "3", "shape": "C1-O2-C3-O4 0°; O2-C3-C5-C6 58°; C6-C7-N8-C9 159°; C7-N8-C9-C10 178°", "delta_e_kj_per_mol": 1.6}
{"conformer": "4", "shape": "C1-O2-C3-O4 -4°; O2-C3-C5-C6 154°; C6-C7-N8-C9 -57°; C7-N8-C9-C10 179°", "delta_e_kj_per_mol": 11.0}

C/N=C(/Cc1ccc(Cl)cc1)C(N)=O:

{"conformer": "1", "shape": "N2-C3-C4-C5 117°; C3-C4-C5-C6 100°; N2-C3-C12-N13 -74°; C3-C12-N13-H24 -170°", "delta_e_kj_per_mol": 0.0}
{"conformer": "2", "shape": "N2-C3-C4-C5 -114°; C3-C4-C5-C6 -118°; N2-C3-C12-N13 -128°; C3-C12-N13-H24 175°", "delta_e_kj_per_mol": 8.5}
{"conformer": "3", "shape": "N2-C3-C4-C5 -101°; C3-C4-C5-C6 -109°; N2-C3-C12-N13 -85°; C3-C12-N13-H24 177°", "delta_e_kj_per_mol": 9.7}
{"conformer": "4", "shape": "N2-C3-C4-C5 -3°; C3-C4-C5-C6 -86°; N2-C3-C12-N13 -71°; C3-C12-N13-H24 10°", "delta_e_kj_per_mol": 9.7}
{"conformer": "5", "shape": "N2-C3-C4-C5 -78°; C3-C4-C5-C6 -88°; N2-C3-C12-N13 -62°; C3-C12-N13-H24 6°", "delta_e_kj_per_mol": 10.1}